Isomers of C7H9NO4 (calculated, gas phase, 298.15 K, machine-learned potential, ±0.2 kcal/mol)

| isomer | ΔH relative to the lowest isomer listed (kcal/mol) |
| --- | --- |
| C=CCC(=O)/C=C/[C@@H](O)[N+](=O)[O-] | 0.0 |
| C=CCC(=O)/C=C\[C@@H](O)[N+](=O)[O-] | 0.9 |